# Vibrations of Nc1ccc(/C=C\C=C/c2cccs2)cc1, C14H13NS (computed, gas phase, harmonic)

Vibrational wavenumbers, cm⁻¹: 24, 34, 40, 82, 105, 147, 201, 219, 257, 286, 292, 369, 397, 419, 422, 468, 509, 512, 560, 592, 599, 617, 646, 699, 707, 724, 758, 776, 782, 799, 816, 832, 844, 854, 866, 872, 919, 960, 973, 990, 1005, 1032, 1062, 1063, 1093, 1094, 1144, 1146, 1195, 1205, 1232, 1267, 1286, 1310, 1336, 1357, 1392, 1396, 1454, 1464, 1488, 1554, 1563, 1615, 1631, 1655, 1668, 1674, 3145, 3156, 3167, 3169, 3171, 3176, 3184, 3198, 3216, 3230, 3256, 3569, 3673
Zero-point energy: 145.3 kcal/mol
Entropy at 298.15 K (vibrations below 60 cm^-1 counted as 60): 501.3 J/(mol K)
Rotational constants (GHz): 1.769, 0.154, 0.148